**Bond dissociation enthalpies, calculated (gas phase, 298.15 K, machine-learned potential, ±2 kJ/mol)**

CC(=O)OCc1ccc(C(F)(F)F)cc1

| bond | radicals formed | bond dissociation enthalpy (kJ/mol) |
| --- | --- | --- |
| C-O | CC([O])=O + [CH2]c1ccc(C(F)(F)F)cc1 | 317 |
| C-H | CC(=O)O[CH]c1ccc(C(F)(F)F)cc1 + hydrogen atom, [H] | 359 |
| C-C | methyl radical, [CH3] + O=[C]OCc1ccc(C(F)(F)F)cc1 | 396 |
| C-H | [CH2]C(=O)OCc1ccc(C(F)(F)F)cc1 + hydrogen atom, [H] | 413 |
| C-O | acetyl radical, C[C]=O + [O]Cc1ccc(C(F)(F)F)cc1 | 418 |
| C-C | [CH2]OC(C)=O + FC(F)(F)c1cc[c]cc1 | 427 |
| C-C | CC(=O)OCc1cc[c]cc1 + F[C](F)F | 462 |
| C-H | CC(=O)OCc1[c]cc(C(F)(F)F)cc1 + hydrogen atom, [H] | 475 |
| C-H | CC(=O)OCc1c[c]c(C(F)(F)F)cc1 + hydrogen atom, [H] | 478 |
| C-F | CC(=O)OCc1ccc([C](F)F)cc1 + fluorine atom, [F] | 498 |

CS(N)(=O)=O

| bond | radicals formed | bond dissociation enthalpy (kJ/mol) |
| --- | --- | --- |
| C-S | methyl radical, [CH3] + N[S](=O)=O | 316 |
| N-S | C[S](=O)=O + amino radical, [NH2] | 328 |
| C-H | [CH2]S(N)(=O)=O + hydrogen atom, [H] | 437 |
| N-H | CS([NH])(=O)=O + hydrogen atom, [H] | 443 |